Bonds broken and formed, computed (isolated molecules, 298.15 K, bond dissociation enthalpies in kcal/mol, machine-learned potential, ±0.6 kcal/mol)

CC(=O)Oc1ccc(C#N)cc1 + F -> CC(=O)Oc1ccc(F)cc1 + C#N: ΔH 17.5 kcal/mol
  broken: C-C in CC(=O)Oc1ccc(C#N)cc1 133.9, F-H in F 136.3
  formed: C-F in CC(=O)Oc1ccc(F)cc1 126.4, C-H in C#N 126.3

CC(=O)Oc1ccc(C(C)C)cc1 + [H][H] -> CC(C)c1ccc(O)cc1 + CC=O: ΔH 3.9 kcal/mol
  broken: O-C in CC(=O)Oc1ccc(C(C)C)cc1 75.0, H-H in [H][H] 104.1
  formed: O-H in CC(C)c1ccc(O)cc1 86.1, C-H in CC=O 89.1